Reaction enthalpies from bond strengths (calculated, gas phase, 298.15 K, bond dissociation enthalpies in kcal/mol, ±0.4 kcal/mol)

N#CCCCCBr + hydrogen, [H][H] -> bromoethane, CCBr + CCC#N: ΔH -9.4 kcal/mol
  broken: C-C in N#CCCCCBr 89.0, H-H in hydrogen, [H][H] 104.1
  formed: C-H in bromoethane, CCBr 99.6, C-H in CCC#N 102.9